**Electron affinities of radicals (computed, gas phase, 298.15 K, ±2 kJ/mol)**

radical: anion, electron affinity (kJ/mol)
CN1CC[C](C(=O)O)C1: CN1CC[C-](C(=O)O)C1, 151.2
CN1CCC(C([O])=O)C1: CN1CCC(C(=O)[O-])C1, 331.3